Calculated conformers (isolated molecules, atoms numbered as in the SMILES, hydrogens last, ±0.1 kcal/mol)

C#C[C@]1(COCC=O)COC[C@@H]2C[C@H](NC(C)=O)C[C@H]21

conformer,shape,energy above the lowest (kcal/mol)
1,C2-C3-C4-O5 59°; C3-C4-O5-C6 173°; C4-O5-C6-C7 -76°; O5-C6-C7-O8 2°; C13-C14-N15-C16 166°; C2 on C3 equatorial; C4 on C3 axial; C13 on C12 equatorial; C19 on C20 equatorial,0.00
2,C2-C3-C4-O5 -61°; C3-C4-O5-C6 177°; C4-O5-C6-C7 -75°; O5-C6-C7-O8 163°; C13-C14-N15-C16 165°; C2 on C3 equatorial; C4 on C3 axial; C13 on C12 equatorial; C19 on C20 equatorial,0.68
3,C2-C3-C4-O5 -65°; C3-C4-O5-C6 -112°; C4-O5-C6-C7 -72°; O5-C6-C7-O8 6°; C13-C14-N15-C16 166°; C2 on C3 equatorial; C4 on C3 axial; C13 on C12 equatorial; C19 on C20 equatorial,1.27
4,C2-C3-C4-O5 62°; C3-C4-O5-C6 179°; C4-O5-C6-C7 74°; O5-C6-C7-O8 -3°; C13-C14-N15-C16 69°; C2 on C3 equatorial; C4 on C3 axial; C13 on C12 equatorial; C19 on C20 equatorial,1.59
5,C2-C3-C4-O5 -59°; C3-C4-O5-C6 107°; C4-O5-C6-C7 77°; O5-C6-C7-O8 -167°; C13-C14-N15-C16 165°; C2 on C3 equatorial; C4 on C3 axial; C13 on C12 equatorial; C19 on C20 equatorial,1.64

C#C[C@]1(COCOC)CC[C@@H](C)c2nc(C(N)=O)c(CC)nc21

conformer,shape,energy above the lowest (kcal/mol)
1,C2-C3-C4-O5 180°; C3-C4-O5-C6 -171°; C4-O5-C6-O7 -178°; O5-C6-O7-C8 68°; N14-C15-C16-N17 12°,0.00
2,C2-C3-C4-O5 -179°; C3-C4-O5-C6 -92°; C4-O5-C6-O7 -148°; O5-C6-O7-C8 67°; N14-C15-C16-N17 10°,0.09
3,C2-C3-C4-O5 -65°; C3-C4-O5-C6 118°; C4-O5-C6-O7 72°; O5-C6-O7-C8 -174°; N14-C15-C16-N17 -11°,0.15
4,C2-C3-C4-O5 -63°; C3-C4-O5-C6 116°; C4-O5-C6-O7 70°; O5-C6-O7-C8 65°; N14-C15-C16-N17 9°,0.21
5,C2-C3-C4-O5 -175°; C3-C4-O5-C6 151°; C4-O5-C6-O7 60°; O5-C6-O7-C8 63°; N14-C15-C16-N17 7°,0.93

C#C[C@]1(COc2ncnc3ccccc23)[C@H](OC(F)F)[C@H]1C(F)F

conformer,shape,energy above the lowest (kcal/mol)
1,C2-C3-C4-O5 78°; C3-C4-O5-C6 179°; C4-O5-C6-N7 1°; C3-C16-O17-C18 98°; C16-O17-C18-F19 63°,0.00
2,C2-C3-C4-O5 -42°; C3-C4-O5-C6 -80°; C4-O5-C6-N7 -2°; C3-C16-O17-C18 83°; C16-O17-C18-F19 -169°,0.27
3,C2-C3-C4-O5 -67°; C3-C4-O5-C6 177°; C4-O5-C6-N7 -1°; C3-C16-O17-C18 98°; C16-O17-C18-F19 63°,0.61
4,C2-C3-C4-O5 77°; C3-C4-O5-C6 -178°; C4-O5-C6-N7 2°; C3-C16-O17-C18 79°; C16-O17-C18-F19 -176°,0.87
5,C2-C3-C4-O5 76°; C3-C4-O5-C6 -180°; C4-O5-C6-N7 -2°; C3-C16-O17-C18 -151°; C16-O17-C18-F19 -72°,1.58

C#C[C@]1(COc2ncnc3ccccc23)[C@@H](C(F)F)[C@H]1OC(F)F

conformer,shape,energy above the lowest (kcal/mol)
1,C2-C3-C4-O5 -80°; C3-C4-O5-C6 -180°; C4-O5-C6-N7 -3°; C3-C16-C17-F18 -93°; C16-C20-O21-C22 165°,0.00
2,C2-C3-C4-O5 -68°; C3-C4-O5-C6 -121°; C4-O5-C6-N7 0°; C3-C16-C17-F18 -88°; C16-C20-O21-C22 166°,1.64
3,C2-C3-C4-O5 -80°; C3-C4-O5-C6 179°; C4-O5-C6-N7 -2°; C3-C16-C17-F18 -92°; C16-C20-O21-C22 156°,1.77
4,C2-C3-C4-O5 -78°; C3-C4-O5-C6 101°; C4-O5-C6-N7 11°; C3-C16-C17-F18 -92°; C16-C20-O21-C22 165°,2.50
5,C2-C3-C4-O5 59°; C3-C4-O5-C6 -179°; C4-O5-C6-N7 0°; C3-C16-C17-F18 32°; C16-C20-O21-C22 160°,3.33

C#C[C@@]1(COc2ncnc3ccccc23)[C@@H](C(F)F)[C@H]1OC(F)F

conformer,shape,energy above the lowest (kcal/mol)
1,C2-C3-C4-O5 -56°; C3-C4-O5-C6 -84°; C4-O5-C6-N7 -8°; C3-C16-C17-F18 -86°; C16-C20-O21-C22 169°,0.00
2,C2-C3-C4-O5 71°; C3-C4-O5-C6 180°; C4-O5-C6-N7 -1°; C3-C16-C17-F18 -86°; C16-C20-O21-C22 169°,1.41
3,C2-C3-C4-O5 -179°; C3-C4-O5-C6 -98°; C4-O5-C6-N7 1°; C3-C16-C17-F18 -83°; C16-C20-O21-C22 -109°,2.90
4,C2-C3-C4-O5 -180°; C3-C4-O5-C6 180°; C4-O5-C6-N7 -2°; C3-C16-C17-F18 -86°; C16-C20-O21-C22 170°,3.17
5,C2-C3-C4-O5 72°; C3-C4-O5-C6 -179°; C4-O5-C6-N7 -1°; C3-C16-C17-F18 -85°; C16-C20-O21-C22 170°,3.60

C#C[C@]1(Cc2ccnc3cccc(CO)c23)CN[C@H](F)SC1

conformer,shape,energy above the lowest (kcal/mol)
1,C2-C3-C4-C5 -47°; C3-C4-C5-C6 -87°; C12-C13-C14-O15 7°; C13-C14-O15-H33 72°; C2 on C3 equatorial; C4 on C3 axial; F20 on C19 axial,0.00
2,C2-C3-C4-C5 -73°; C3-C4-C5-C6 74°; C12-C13-C14-O15 10°; C13-C14-O15-H33 -175°; C2 on C3 equatorial; C4 on C3 axial; F20 on C19 axial,0.44
3,C2-C3-C4-C5 49°; C3-C4-C5-C6 84°; C12-C13-C14-O15 -103°; C13-C14-O15-H33 9°; C2 on C3 axial; C4 on C3 equatorial; F20 on C19 equatorial,1.02
4,C2-C3-C4-C5 -44°; C3-C4-C5-C6 -88°; C12-C13-C14-O15 8°; C13-C14-O15-H33 73°; C2 on C3 axial; C4 on C3 equatorial; F20 on C19 equatorial,3.46
5,C2-C3-C4-C5 73°; C3-C4-C5-C6 -32°; C12-C13-C14-O15 96°; C13-C14-O15-H33 -167°; C2 on C3 axial; C4 on C3 equatorial; F20 on C19 equatorial,3.92